Enthalpies of homolysis (computed, isolated molecules, 298.15 K, some bonds left out, ±2 kJ/mol)

COOC(=O)Cc1ccc(C(F)(F)F)cc1

bond: radicals formed | enthalpy of homolysis (kJ/mol)
- O-O: C[O] + [O]C(=O)Cc1ccc(C(F)(F)F)cc1 | 155.7
- C-O: [CH3] + [O]OC(=O)Cc1ccc(C(F)(F)F)cc1 | 315.4
- C-O: CO[O] + O=[C]Cc1ccc(C(F)(F)F)cc1 | 325.6
- C-H: COOC(=O)[CH]c1ccc(C(F)(F)F)cc1 + [H] | 357.1
- C-C: [CH2]C(=O)OOC + FC(F)(F)c1cc[c]cc1 | 414.8
- C-C: COOC(=O)Cc1cc[c]cc1 + F[C](F)F | 462.5
- C-H: COOC(=O)Cc1[c]cc(C(F)(F)F)cc1 + [H] | 475.2
- C-H: COOC(=O)Cc1c[c]c(C(F)(F)F)cc1 + [H] | 477.9
- C-F: COOC(=O)Cc1ccc([C](F)F)cc1 + [F] | 498.2

C#CCC(CCN)C1CC1

- C-C: C#C[CH2] + NCC[CH]C1CC1 | 318.8
- C-C: C#CCC([CH2])C1CC1 + [CH2]N | 346.1
- C-N: C#CCC(C[CH2])C1CC1 + [NH2] | 358.5
- C-C: C#CC[CH]C1CC1 + [CH2]CN | 371.6
- C-H: C#C[CH]C(CCN)C1CC1 + [H] | 374.9
- C-H: C#CCC(C[CH]N)C1CC1 + [H] | 384.0
- C-H: C#CC[C](CCN)C1CC1 + [H] | 410.5
- C-C: C#CC[CH]CCN + [CH]1CC1 | 413.6
- N-H: C#CCC(CC[NH])C1CC1 + [H] | 416.4
- C-H: C#CCC([CH]CN)C1CC1 + [H] | 416.9
- C-H: C#CCC(CCN)[C]1CC1 + [H] | 447.5
- C-H: C#CCC(CCN)C1[CH]C1 + [H] | 455.0
- C-C: [C]#C + [CH2]C(CCN)C1CC1 | 529.2
- C-H: [C]#CCC(CCN)C1CC1 + [H] | 555.8